**Enthalpies of homolysis (computed, isolated molecules, 298.15 K, ±0.4 kcal/mol)**

**propargylacetylene (C#CCC#C)**

bond	radicals formed	enthalpy of homolysis (kcal/mol)
C-H	C#C[CH]C#C + hydrogen atom ([H])	80.9
C-C	[C]#C + C#C[CH2]	110.7
C-H	[C]#CCC#C + hydrogen atom ([H])	133.6

**cyanomethylacetylene (C#CCC#N)**

bond	radicals formed	enthalpy of homolysis (kcal/mol)
C-H	C#C[CH]C#N + hydrogen atom ([H])	84.1
C-C	C#C[CH2] + [C]#N	105.1
C-C	[C]#C + [CH2]C#N	113.8
C-H	[C]#CCC#N + hydrogen atom ([H])	134.2